Distorted molecules, computed positions (Å) and forces (kcal/mol/Å, ±0.2). Atoms in the order of the SMILES, hydrogens last

NC(=O)/C=N\C(=O)CS:

Energy above the relaxed shape: 3.3 kcal/mol

{"atoms": ["N", "C", "O", "C", "N", "C", "O", "C", "S", "H", "H", "H", "H", "H", "H"],
 "positions": [[-0.651, 1.385, -1.432], [-1.33, 0.222, -1.221], [-2.567, 0.152, -1.086], [-0.541, -1.057, -1.058], [0.551, -1.258, -0.467], [1.296, -0.221, 0.167], [1.97, 0.554, -0.441], [1.231, -0.295, 1.697], [-0.376, 0.366, 2.253], [-1.174, 2.208, -1.468], [0.347, 1.388, -1.432], [-1.018, -1.902, -1.525], [1.99, 0.34, 2.125], [1.33, -1.313, 2.064], [-1.118, -0.64, 1.883]],
 "forces": [[-0.1, -51.6, 1.1], [-36.8, 16.8, 17.3], [45.5, 0.7, -10.0], [-11.1, 7.0, -18.9], [21.0, 12.8, 18.9], [-17.3, -32.0, 23.4], [14.6, 18.3, -12.3], [-12.7, -4.6, -14.6], [14.8, 20.9, 7.7], [-15.9, 28.4, -0.7], [8.2, 3.5, -1.6], [-6.1, -5.9, -1.0], [4.4, 4.2, 0.9], [2.7, 0.4, -3.0], [-11.2, -18.8, -7.2]]}

NC(=O)CC(=S)Cl:

Energy above the relaxed shape: 20.3 kcal/mol

{"atoms": ["N", "C", "O", "C", "C", "S", "Cl", "H", "H", "H", "H"],
 "positions": [[1.4, 1.243, -0.201], [0.717, 0.165, -0.491], [1.159, -0.9, -1.027], [-0.745, 0.036, -0.159], [-1.203, -1.187, 0.445], [-2.12, -2.226, -0.217], [-0.385, -1.528, 1.993], [2.387, 1.218, -0.479], [1.088, 2.048, 0.414], [-1.342, 0.359, -0.985], [-0.869, 0.891, 0.675]],
 "forces": [[35.1, 66.0, 22.9], [-18.1, -137.4, -34.6], [5.5, 71.5, 20.0], [6.3, 121.2, 63.6], [51.3, 0.9, 34.3], [-50.4, -48.8, -28.5], [-4.5, 6.6, -4.5], [-17.6, 2.6, 6.8], [8.4, -43.8, -31.5], [-8.0, -2.6, -13.8], [-7.9, -36.3, -34.8]]}

CC(=O)[C@H](CN)CN(C)C:

Energy above the relaxed shape: 143.2 kcal/mol

{"atoms": ["C", "C", "O", "C", "C", "N", "C", "N", "C", "C", "H", "H", "H", "H", "H", "H", "H", "H", "H", "H", "H", "H", "H", "H", "H", "H"],
 "positions": [[-3.336, -0.02, -0.31], [-2.01, -0.232, 0.371], [-2.097, -0.912, 1.549], [-0.888, 0.162, -0.262], [-0.287, -1.14, -1.03], [0.025, -2.466, -0.276], [0.217, 0.43, 0.828], [1.54, 0.241, 0.242], [1.772, 1.599, -0.73], [2.614, 0.502, 1.284], [-3.212, 1.161, -0.24], [-3.416, -0.238, -1.403], [-4.192, -0.283, 0.375], [-0.963, 0.841, -1.08], [0.445, -1.086, -1.787], [-1.098, -1.506, -1.767], [-0.594, -2.68, 0.294], [0.722, -2.291, 0.19], [0.277, -0.452, 1.438], [0.041, 1.442, 1.07], [2.822, 1.47, -1.114], [1.107, 1.354, -1.539], [1.511, 2.465, -0.353], [3.501, 0.38, 0.713], [2.478, -0.258, 1.805], [2.486, 1.427, 1.761]],
 "forces": [[1.8, 72.3, 19.8], [-158.5, -136.8, 147.2], [28.2, 79.2, -122.2], [173.3, -41.2, -24.0], [-85.8, -92.6, -13.7], [-44.0, 71.2, -294.0], [17.9, -26.4, -68.4], [40.8, 124.0, -42.6], [37.0, -186.6, -45.5], [-24.6, 80.9, -139.7], [-24.9, -40.1, -12.0], [2.0, -2.7, 24.6], [22.7, -1.4, -27.3], [-7.9, 22.5, -1.2], [36.5, 30.0, 0.9], [8.1, 15.6, 30.0], [-181.6, -56.1, 143.9], [226.5, 47.4, 136.7], [-33.1, 11.4, 36.9], [-0.8, 21.1, 43.8], [-25.3, 14.5, 12.6], [-2.8, 5.5, -14.4], [-21.0, 97.7, 59.2], [24.7, 7.9, -0.1], [-11.7, -145.8, 131.3], [2.5, 28.5, 18.2]]}

O=C(O)[C@H]1C=CCCC1:

Energy above the relaxed shape: 9.9 kcal/mol

{"atoms": ["O", "C", "O", "C", "C", "C", "C", "C", "C", "H", "H", "H", "H", "H", "H", "H", "H", "H", "H"],
 "positions": [[-0.701, -1.692, 1.879], [0.168, -1.714, 0.997], [0.578, -2.896, 0.521], [0.913, -0.517, 0.367], [0.634, -0.567, -1.101], [-0.066, 0.361, -1.737], [-0.775, 1.43, -1.024], [-0.882, 1.247, 0.458], [0.472, 0.73, 0.98], [0.106, -3.595, 0.935], [1.936, -0.75, 0.574], [1.071, -1.378, -1.701], [-0.192, 0.305, -2.795], [-0.249, 2.456, -1.221], [-1.731, 1.632, -1.482], [-1.18, 2.194, 0.962], [-1.654, 0.485, 0.651], [1.211, 1.519, 0.819], [0.375, 0.653, 2.081]],
 "forces": [[38.0, 12.5, -39.9], [-41.4, -8.3, 49.2], [31.4, 22.1, -30.6], [-30.1, -54.9, -2.2], [22.3, -17.2, -22.2], [-5.9, -3.3, 8.1], [14.3, 76.1, -16.1], [-1.4, -11.9, 8.8], [-20.4, 54.4, 44.9], [-19.5, -16.4, 17.7], [19.6, 1.6, -1.1], [-2.4, 7.8, 12.0], [-0.1, -2.0, -12.6], [-11.0, -37.1, 5.3], [-11.9, -6.0, -2.4], [5.9, -16.6, -6.8], [5.0, 6.2, 4.5], [2.1, -1.0, -4.2], [5.5, -6.0, -12.5]]}